Vibrations, calculated (gas phase, harmonic)

C=CO[C@H](/C=C\c1ccc(Cl)cc1)C1CC1, C14H15ClO:

Frequencies (harmonic, cm-1): 28, 36, 56, 76, 96, 112, 141, 172, 196, 234, 278, 285, 305, 348, 374, 418, 445, 462, 537, 556, 607, 622, 641, 695, 710, 722, 761, 792, 808, 825, 839, 844, 860, 861, 935, 959, 968, 984, 989, 996, 1004, 1034, 1052, 1057, 1079, 1087, 1120, 1123, 1134, 1157, 1198, 1204, 1211, 1232, 1237, 1249, 1309, 1329, 1332, 1356, 1385, 1411, 1422, 1446, 1451, 1465, 1515, 1530, 1609, 1643, 1678, 1696, 3052, 3147, 3152, 3155, 3164, 3168, 3175, 3183, 3194, 3202, 3212, 3213, 3241, 3253, 3270
Zero-point energy: 6.888 eV
Entropy at 298.15 K (vibrations below 60 cm^-1 counted as 60): 521.4 J/(mol K)
Rotational constants (GHz): 0.894, 0.222, 0.210

C=CO[C@H](/C=C\c1ccc(Cl)cc1)CC#N, C13H12ClNO:

Frequencies (harmonic, cm-1): 36, 43, 54, 67, 101, 114, 120, 158, 198, 236, 277, 291, 326, 349, 359, 371, 416, 437, 465, 518, 557, 609, 631, 644, 687, 710, 743, 775, 807, 845, 850, 858, 891, 928, 972, 988, 991, 994, 999, 1028, 1035, 1077, 1118, 1122, 1126, 1194, 1201, 1223, 1228, 1271, 1311, 1312, 1335, 1350, 1356, 1387, 1425, 1448, 1450, 1479, 1531, 1610, 1643, 1680, 1701, 2300, 3066, 3074, 3125, 3145, 3164, 3178, 3182, 3203, 3210, 3213, 3216, 3273
Zero-point energy: 5.915 eV
Entropy at 298.15 K (vibrations below 60 cm^-1 counted as 60): 524.4 J/(mol K)
Rotational constants (GHz): 0.728, 0.268, 0.230

C=CO[C@H](/C=C/c1ccc(Cl)cc1)CC(C)=O, C14H15ClO2:

Frequencies (harmonic, cm-1): 20, 26, 46, 59, 60, 89, 107, 120, 134, 164, 176, 232, 254, 262, 304, 331, 356, 376, 414, 444, 467, 488, 521, 546, 590, 640, 648, 691, 711, 721, 813, 830, 838, 840, 843, 861, 879, 959, 962, 964, 982, 990, 996, 1011, 1033, 1040, 1108, 1120, 1124, 1160, 1189, 1198, 1210, 1236, 1237, 1280, 1311, 1321, 1325, 1342, 1357, 1386, 1396, 1409, 1437, 1448, 1461, 1473, 1486, 1531, 1614, 1643, 1679, 1707, 1773, 3035, 3043, 3061, 3087, 3114, 3149, 3155, 3164, 3182, 3182, 3191, 3206, 3212, 3213, 3279
Zero-point energy: 6.948 eV
Entropy at 298.15 K (vibrations below 60 cm^-1 counted as 60): 569.4 J/(mol K)
Rotational constants (GHz): 0.668, 0.176, 0.151

C=CO[C@H](/C=C\c1ccc(Cl)cc1)CC(C)=O, C14H15ClO2:

Frequencies (harmonic, cm-1): 23, 31, 40, 63, 68, 93, 108, 131, 146, 155, 167, 248, 262, 293, 304, 318, 362, 404, 417, 448, 473, 492, 563, 586, 615, 638, 654, 703, 715, 761, 773, 792, 829, 835, 838, 845, 878, 914, 963, 967, 978, 979, 985, 1008, 1035, 1047, 1089, 1119, 1122, 1139, 1191, 1197, 1207, 1219, 1238, 1264, 1312, 1331, 1334, 1358, 1386, 1391, 1407, 1424, 1443, 1448, 1458, 1474, 1486, 1530, 1612, 1643, 1680, 1702, 1774, 3029, 3037, 3045, 3084, 3115, 3138, 3166, 3174, 3179, 3182, 3203, 3207, 3213, 3218, 3273
Zero-point energy: 6.955 eV
Entropy at 298.15 K (vibrations below 60 cm^-1 counted as 60): 562.3 J/(mol K)
Rotational constants (GHz): 0.870, 0.192, 0.182

C=CO[C@H](/C=C\c1ccc(Cl)cc1)COC, C13H15ClO2:

Frequencies (harmonic, cm-1): 28, 35, 40, 62, 93, 99, 110, 148, 182, 190, 228, 265, 282, 290, 349, 353, 381, 418, 437, 465, 544, 565, 621, 641, 666, 698, 710, 738, 773, 814, 840, 844, 860, 870, 912, 968, 984, 989, 990, 997, 1028, 1035, 1085, 1106, 1121, 1123, 1183, 1190, 1197, 1213, 1228, 1237, 1253, 1306, 1315, 1331, 1346, 1354, 1379, 1406, 1423, 1449, 1451, 1474, 1490, 1501, 1520, 1530, 1610, 1643, 1678, 1698, 3007, 3014, 3046, 3090, 3090, 3140, 3150, 3176, 3181, 3183, 3194, 3202, 3212, 3214, 3271
Zero-point energy: 6.853 eV
Entropy at 298.15 K (vibrations below 60 cm^-1 counted as 60): 540.6 J/(mol K)
Rotational constants (GHz): 0.968, 0.207, 0.196

C=CO[C@H](/C=C\c1ccc(Cl)cc1)N(C)C, C13H16ClNO:

Frequencies (harmonic, cm-1): 25, 48, 61, 85, 91, 105, 146, 164, 196, 229, 234, 254, 274, 301, 306, 347, 388, 408, 420, 468, 494, 541, 569, 612, 625, 642, 707, 713, 720, 767, 818, 836, 848, 870, 895, 957, 972, 989, 995, 1000, 1012, 1035, 1053, 1073, 1117, 1120, 1125, 1132, 1192, 1203, 1207, 1226, 1233, 1256, 1312, 1334, 1339, 1347, 1360, 1409, 1429, 1442, 1452, 1453, 1473, 1490, 1505, 1513, 1528, 1531, 1608, 1643, 1674, 1694, 2998, 3001, 3037, 3081, 3092, 3119, 3133, 3149, 3175, 3176, 3179, 3180, 3197, 3208, 3212, 3270
Zero-point energy: 7.182 eV
Entropy at 298.15 K (vibrations below 60 cm^-1 counted as 60): 536.4 J/(mol K)
Rotational constants (GHz): 0.827, 0.230, 0.214